Enthalpies of isomers, computed (gas phase, 298.15 K)

C11H13FO2S (±0.7 kcal/mol):

isomer                             relative enthalpy (kcal/mol)
COc1ccc(CC(=O)SCCF)cc1             0.0
F[C@@H]1CO[C@@](S)(OCc2ccccc2)C1   5.1
C[S@@](=O)[C@H](CC=O)Cc1ccc(F)cc1  13.6
COc1ccc(COC(=S)CCF)cc1             13.9
COc1ccc(CC(=S)OCCF)cc1             13.9

C12H13FO (±0.2 kcal/mol):

isomer                   relative enthalpy (kcal/mol)
COC/C=C/C=C/c1ccc(F)cc1  0.0
COC/C=C\C=C\c1ccc(F)cc1  1.5
COC/C=C/C=C\c1ccc(F)cc1  2.1
COC/C=C\C=C/c1ccc(F)cc1  3.9